# Isomers of C13H12N6S (calculated, gas phase, 298.15 K, machine-learned potential, ±0.04 eV)

isomer,enthalpy above the lowest of these (eV)
C(#Cc1csc(/N=N/C2NCCN2)n1)c1ccncc1,1.659
CN(c1csc(/N=N/c2ccccc2)c1)c1ncn[nH]1,0.000